Distorted molecules, computed positions (Å), relaxed positions (Å), forces (eV/Å, ±0.009) and work on the way back, half of force times distance (eV). Atoms in the order of the SMILES, hydrogens last

C=C[C@H](CC#N)N/C=C/S

20
positions, relaxed positions, forces, work
C 1.760 -0.975 -1.050 1.848 -0.931 -1.052 -1.314 1.876 1.213 -0.018
C 1.091 -0.773 0.049 1.132 -0.797 0.061 1.305 -5.406 1.485 0.101
C 0.416 0.390 0.446 0.427 0.473 0.452 -0.743 4.967 0.719 0.204
C 1.192 1.042 1.653 1.014 1.065 1.741 -9.718 0.314 4.856 1.082
C 0.690 0.121 2.940 0.768 0.184 2.883 3.145 3.454 -4.677 0.365
N 0.662 -0.789 3.613 0.521 -0.542 3.749 -0.751 -2.544 2.432 -0.096
N -1.055 0.165 0.768 -1.001 0.302 0.641 6.594 9.154 -24.056 2.333
C -1.845 -0.030 -0.419 -1.835 0.058 -0.433 0.676 0.790 -1.378 0.048
C -1.551 0.184 -1.940 -1.535 0.196 -1.735 22.213 4.114 22.577 2.517
S -2.572 -0.035 -2.787 -2.817 0.103 -2.939 -20.639 0.091 -15.971 3.748
H 1.935 -0.242 -1.708 1.957 -0.110 -1.751 0.086 2.931 -2.549 0.249
H 2.264 -1.783 -1.281 2.341 -1.860 -1.299 2.174 -4.260 -0.559 0.253
H 1.187 -1.731 0.748 1.022 -1.630 0.748 -0.917 2.353 -0.903 0.194
H 0.536 1.284 -0.344 0.570 1.218 -0.333 -0.710 -2.228 1.213 0.068
H 0.496 2.058 2.133 0.551 2.029 1.945 1.963 -2.377 -2.174 0.293
H 2.135 1.375 1.711 2.088 1.206 1.630 3.593 0.238 -0.231 -0.095
H -1.230 -0.121 1.472 -1.253 -0.195 1.481 -5.525 -8.474 20.211 0.468
H -2.935 -0.218 -0.233 -2.841 -0.223 -0.150 1.145 -0.073 -0.006 0.054
H -0.352 0.538 -2.036 -0.546 0.461 -2.076 -3.197 -0.967 -0.358 0.354
H -2.450 -1.152 -3.285 -2.407 -1.007 -3.566 0.623 -3.954 -1.842 -0.014

Sum of the work: 12.107 eV. Energy above the relaxed shape: 10.694 eV

C=C(CO/C=C/OC)Cc1ccccc1

31
positions, relaxed positions, forces, work
C 0.275 3.392 0.547 0.275 3.392 0.547 0.017 -0.002 0.004 0.000
C 0.085 2.077 0.657 0.085 2.077 0.657 -0.009 -0.017 0.006 0.000
C -0.588 1.302 -0.433 -0.588 1.302 -0.433 0.006 -0.006 0.021 0.000
O -1.644 0.550 0.147 -1.644 0.550 0.147 0.017 0.023 0.003 0.000
C -2.321 -0.276 -0.703 -2.321 -0.276 -0.703 0.025 0.005 -0.057 0.000
C -2.074 -0.432 -2.011 -2.074 -0.432 -2.011 -0.020 0.006 0.038 0.000
O -2.751 -1.258 -2.857 -2.751 -1.258 -2.857 0.111 0.019 -0.082 0.000
C -3.803 -1.999 -2.278 -3.803 -1.999 -2.278 2.371 -2.145 -1.244 0.000
C 0.567 1.279 1.842 0.567 1.279 1.842 0.020 0.032 -0.010 0.000
C 1.531 0.193 1.434 1.531 0.193 1.434 -0.011 -0.036 -0.002 0.000
C 1.103 -1.125 1.280 1.103 -1.125 1.280 0.050 -0.017 -0.010 0.000
C 1.991 -2.116 0.868 1.991 -2.116 0.868 -0.023 0.052 0.013 0.000
C 3.318 -1.798 0.605 3.318 -1.798 0.605 -0.015 0.012 -0.001 0.000
C 3.753 -0.484 0.754 3.753 -0.484 0.754 0.019 -0.020 -0.005 0.000
C 2.864 0.502 1.162 2.864 0.502 1.162 -0.004 0.006 -0.002 0.000
H -0.089 3.941 -0.311 -0.089 3.941 -0.311 -0.001 0.005 0.005 0.000
H 0.803 3.948 1.310 0.803 3.948 1.310 -0.012 -0.003 -0.011 0.000
H 0.126 0.615 -0.901 0.126 0.615 -0.901 -0.002 -0.006 0.003 0.000
H -0.982 1.974 -1.200 -0.982 1.974 -1.200 -0.007 0.004 -0.009 0.000
H -3.105 -0.802 -0.185 -3.105 -0.802 -0.185 -0.025 -0.016 0.019 0.000
H -1.292 0.096 -2.532 -1.292 0.096 -2.532 0.000 0.003 -0.001 0.000
H -4.231 -2.599 -3.074 -4.231 -2.599 -3.074 0.045 -0.056 -0.021 0.000
H -4.506 -1.388 -1.900 -4.568 -1.335 -1.867 -2.562 2.244 1.374 0.162
H -3.432 -2.651 -1.484 -3.432 -2.651 -1.484 0.048 -0.066 -0.035 0.000
H -0.294 0.828 2.336 -0.294 0.828 2.336 -0.012 -0.005 0.002 0.000
H 1.044 1.956 2.552 1.044 1.956 2.552 -0.010 -0.002 0.001 0.000
H 0.069 -1.372 1.477 0.069 -1.372 1.477 -0.014 0.003 0.004 0.000
H 1.644 -3.133 0.753 1.644 -3.133 0.753 -0.002 -0.010 -0.003 0.000
H 4.008 -2.566 0.287 4.008 -2.566 0.287 0.009 -0.004 -0.001 0.000
H 4.785 -0.230 0.552 4.785 -0.230 0.552 -0.007 0.002 0.001 0.000
H 3.204 1.525 1.271 3.204 1.525 1.271 0.000 -0.001 0.003 0.000

Sum of the work: 0.162 eV. Energy above the relaxed shape: 0.148 eV